Effects of one substituent, calculated (gas phase, 298.15 K, ±0.02 eV):

Bond dissociation enthalpy:

substituent: molecule; product; bond dissociation enthalpy (eV)
methylthio: CSCOC(=O)C(N)Cc1ccccc1; CSC[O] + NC([C]=O)Cc1ccccc1; 4.186
bromo: NC(Cc1ccccc1)C(=O)OCBr; NC([C]=O)Cc1ccccc1 + [O]CBr; 4.170
trifluoromethyl: NC(Cc1ccccc1)C(=O)OCC(F)(F)F; NC([C]=O)Cc1ccccc1 + [O]CC(F)(F)F; 4.327
mercapto: NC(Cc1ccccc1)C(=O)OCS; NC([C]=O)Cc1ccccc1 + [O]CS; 4.263
hydroxy: NC(Cc1ccccc1)C(=O)OCO; NC([C]=O)Cc1ccccc1 + [O]CO; 4.272
chloro: NC(Cc1ccccc1)C(=O)OCCl; NC([C]=O)Cc1ccccc1 + [O]CCl; 4.143
methoxy: COCOC(=O)C(N)Cc1ccccc1; COC[O] + NC([C]=O)Cc1ccccc1; 4.176
vinyl: C=CCOC(=O)C(N)Cc1ccccc1; C=CC[O] + NC([C]=O)Cc1ccccc1; 4.329
aminomethyl: NCCOC(=O)C(N)Cc1ccccc1; NCC[O] + NC([C]=O)Cc1ccccc1; 4.373
tert-butyl: CC(C)(C)COC(=O)C(N)Cc1ccccc1; CC(C)(C)C[O] + NC([C]=O)Cc1ccccc1; 4.318
methoxycarbonyl: COC(=O)COC(=O)C(N)Cc1ccccc1; COC(=O)C[O] + NC([C]=O)Cc1ccccc1; 4.404
isopropyl: CC(C)COC(=O)C(N)Cc1ccccc1; CC(C)C[O] + NC([C]=O)Cc1ccccc1; 4.341
ethynyl: C#CCOC(=O)C(N)Cc1ccccc1; C#CC[O] + NC([C]=O)Cc1ccccc1; 4.326
dimethylamino: CN(C)COC(=O)C(N)Cc1ccccc1; CN(C)C[O] + NC([C]=O)Cc1ccccc1; 4.337
cyano: N#CCOC(=O)C(N)Cc1ccccc1; N#CC[O] + NC([C]=O)Cc1ccccc1; 4.326
carbamoyl: NC(=O)COC(=O)C(N)Cc1ccccc1; NC(=O)C[O] + NC([C]=O)Cc1ccccc1; 4.301
nitro: NC(Cc1ccccc1)C(=O)OC[N+](=O)[O-]; NC([C]=O)Cc1ccccc1 + [O]C[N+](=O)[O-]; 4.263
methyl: CCOC(=O)C(N)Cc1ccccc1; CC[O] + NC([C]=O)Cc1ccccc1; 4.328
acetamido: CC(=O)NCOC(=O)C(N)Cc1ccccc1; CC(=O)NC[O] + NC([C]=O)Cc1ccccc1; 4.358
hydroxymethyl: NC(Cc1ccccc1)C(=O)OCCO; NC([C]=O)Cc1ccccc1 + [O]CCO; 4.334
fluoro: NC(Cc1ccccc1)C(=O)OCF; NC([C]=O)Cc1ccccc1 + [O]CF; 4.092
methylsulfonyl: CS(=O)(=O)COC(=O)C(N)Cc1ccccc1; CS(=O)(=O)C[O] + NC([C]=O)Cc1ccccc1; 4.333
amino: NCOC(=O)C(N)Cc1ccccc1; NC[O] + NC([C]=O)Cc1ccccc1; 4.274
acetyl: CC(=O)COC(=O)C(N)Cc1ccccc1; CC(=O)C[O] + NC([C]=O)Cc1ccccc1; 4.288
acetoxy: CC(=O)OCOC(=O)C(N)Cc1ccccc1; CC(=O)OC[O] + NC([C]=O)Cc1ccccc1; 4.134
carboxy: NC(Cc1ccccc1)C(=O)OCC(=O)O; NC([C]=O)Cc1ccccc1 + [O]CC(=O)O; 4.312
ethyl: CCCOC(=O)C(N)Cc1ccccc1; CCC[O] + NC([C]=O)Cc1ccccc1; 4.349
H: COC(=O)C(N)Cc1ccccc1; C[O] + NC([C]=O)Cc1ccccc1; 4.320
cyclopropyl: NC(Cc1ccccc1)C(=O)OCC1CC1; NC([C]=O)Cc1ccccc1 + [O]CC1CC1; 4.333
formyl: NC(Cc1ccccc1)C(=O)OCC=O; NC([C]=O)Cc1ccccc1 + [O]CC=O; 4.316

trifluoromethyl: CSCCCCCC(F)(F)F; [CH2]CCSC + [CH2]CC(F)(F)F; 3.906
hydroxymethyl: CSCCCCCCO; [CH2]CCSC + [CH2]CCO; 3.913
methylthio: CSCCCCCSC; [CH2]CSC + [CH2]CCSC; 3.819
acetoxy: CSCCCCCOC(C)=O; [CH2]CCSC + [CH2]COC(C)=O; 3.907
methyl: CCCCCCSC; [CH2]CC + [CH2]CCSC; 3.847
cyano: CSCCCCCC#N; [CH2]CCSC + [CH2]CC#N; 3.931
carboxy: CSCCCCCC(=O)O; [CH2]CCSC + [CH2]CC(=O)O; 3.874
chloro: CSCCCCCCl; [CH2]CCSC + [CH2]CCl; 3.844
formyl: CSCCCCCC=O; [CH2]CCSC + [CH2]CC=O; 3.854
isopropyl: CSCCCCCC(C)C; [CH2]CCSC + [CH2]CC(C)C; 3.843
fluoro: CSCCCCCF; [CH2]CCSC + [CH2]CF; 3.904
benzyl: CSCCCCCCc1ccccc1; [CH2]CCSC + [CH2]CCc1ccccc1; 3.880
ethyl: CCCCCCCSC; [CH2]CCC + [CH2]CCSC; 3.822
H: CCCCCSC; [CH2]C + [CH2]CCSC; 3.835
vinyl: C=CCCCCCSC; [CH2]CC=C + [CH2]CCSC; 3.862
methylsulfonyl: CSCCCCCS(C)(=O)=O; [CH2]CCSC + [CH2]CS(C)(=O)=O; 3.842
acetamido: CSCCCCCNC(C)=O; [CH2]CCSC + [CH2]CNC(C)=O; 3.906
phenyl: CSCCCCCc1ccccc1; [CH2]CCSC + [CH2]Cc1ccccc1; 3.884
mercapto: CSCCCCCS; [CH2]CCSC + [CH2]CS; 3.819
carbamoyl: CSCCCCCC(N)=O; [CH2]CCSC + [CH2]CC(N)=O; 3.892
methoxy: COCCCCCSC; [CH2]COC + [CH2]CCSC; 3.896
aminomethyl: CSCCCCCCN; [CH2]CCSC + [CH2]CCN; 3.846
bromo: CSCCCCCBr; [CH2]CCSC + [CH2]CBr; 3.777
cyclopropyl: CSCCCCCC1CC1; [CH2]CCSC + [CH2]CC1CC1; 3.834
nitro: CSCCCCC[N+](=O)[O-]; [CH2]CCSC + [CH2]C[N+](=O)[O-]; 3.944
ethynyl: C#CCCCCCSC; C#CC[CH2] + [CH2]CCSC; 3.907
acetyl: CSCCCCCC(C)=O; [CH2]CCSC + [CH2]CC(C)=O; 3.868
amino: CSCCCCCN; [CH2]CCSC + [CH2]CN; 3.856
dimethylamino: CSCCCCCN(C)C; [CH2]CCSC + [CH2]CN(C)C; 3.850
hydroxy: CSCCCCCO; [CH2]CCSC + [CH2]CO; 3.863
tert-butyl: CSCCCCCC(C)(C)C; [CH2]CCSC + [CH2]CC(C)(C)C; 3.826
methoxycarbonyl: COC(=O)CCCCCSC; [CH2]CC(=O)OC + [CH2]CCSC; 3.876

Deprotonation enthalpy:

substituent: molecule; product; deprotonation enthalpy (eV)
formyl: N#CCC(N)CC=O; N#CCC(N)[CH-]C=O; 15.138
carboxy: N#CCC(N)CC(=O)O; N#CCC(N)[CH-]C(=O)O; 15.426
methoxycarbonyl: COC(=O)CC(N)CC#N; COC(=O)[CH-]C(N)CC#N; 15.595
nitro: N#CCC(N)C[N+](=O)[O-]; N#CCC(N)[CH-][N+](=O)[O-]; 14.796
carbamoyl: N#CCC(N)CC(N)=O; N#CCC(N)[CH-]C(N)=O; 15.633
acetyl: CC(=O)CC(N)CC#N; CC(=O)[CH-]C(N)CC#N; 15.262
methylsulfonyl: CS(=O)(=O)CC(N)CC#N; CS(=O)(=O)[CH-]C(N)CC#N; 15.398